Deprotonation enthalpies, calculated (isolated molecules, 298.15 K, from a machine-learned potential, ±0.5 kcal/mol)

Nc1ccc2c(Cc3ccccc3)c[nH]c2c1:

ion formed,atom,deprotonation enthalpy (kcal/mol)
Nc1ccc2c(Cc3ccccc3)c[n-]c2c1,N,349.2
[NH-]c1ccc2c(Cc3ccccc3)c[nH]c2c1,N,366.5

CSN=CC=CO:

ion formed,atom,deprotonation enthalpy (kcal/mol)
CSN=CC=C[O-],O,338.6

C=Cc1cc(OC)[nH]n1:

ion formed,atom,deprotonation enthalpy (kcal/mol)
C=Cc1cc(OC)[n-]n1,N,346.6

NC(=O)C=CCC(N)=O:

ion formed,atom,deprotonation enthalpy (kcal/mol)
NC(=O)C=C[CH-]C(N)=O,C,345.5
[NH-]C(=O)C=CCC(N)=O,N,348.6
[NH-]C(=O)CC=CC(N)=O,N,348.9

N#CC(O)Cl:

ion formed,atom,deprotonation enthalpy (kcal/mol)
N#C[C-](O)Cl,C,360.8